Distorted molecules, calculated positions (bohr) and forces (hartree/bohr, ±0.00018). Atoms in the order of the SMILES, hydrogens last

C=C[C@H](CC#N)S/C=C/Oc1ccccc1

Energy above the relaxed shape: 0.0220 hartree

atom x y z Fx Fy Fz
C1 -2.741 -4.768 8.918 0.0131 0.0200 -0.0144
C2 -2.503 -3.963 6.506 -0.0445 -0.0465 0.0138
C3 -1.119 -1.756 5.753 0.0205 0.0177 -0.0263
C4 -2.707 0.082 4.075 0.0087 -0.0063 0.0365
C5 -3.554 -1.013 1.760 -0.0031 -0.0034 -0.0155
N6 -4.223 -1.807 -0.159 -0.0014 -0.0023 -0.0030
S7 1.607 -3.085 3.918 0.0004 0.0205 0.0040
C8 2.713 -0.338 2.343 -0.0068 -0.0158 -0.0416
C9 2.464 -0.321 -0.257 -0.0016 -0.0040 0.0489
O10 3.504 1.551 -1.564 0.0132 0.0217 -0.0334
C11 2.600 2.043 -4.031 -0.0540 -0.0229 0.0341
C12 -0.004 1.551 -4.543 0.0437 0.0105 -0.0261
C13 -0.842 2.040 -6.959 0.0383 0.0251 -0.0337
C14 0.803 3.160 -8.837 0.0067 -0.0106 0.0433
C15 3.324 3.708 -8.138 -0.0482 -0.0101 -0.0217
C16 4.132 3.101 -5.785 0.0383 0.0049 0.0317
H17 -1.773 -3.702 10.392 -0.0031 -0.0049 -0.0009
H18 -3.821 -6.389 9.458 -0.0033 -0.0057 -0.0005
H19 -3.550 -5.021 4.986 0.0143 0.0115 0.0150
H20 -0.392 -0.742 7.391 -0.0001 0.0022 -0.0019
H21 -4.332 0.653 5.207 -0.0014 0.0012 -0.0015
H22 -1.571 1.728 3.721 0.0035 0.0078 -0.0062
H23 3.773 1.161 3.247 -0.0019 -0.0021 0.0036
H24 1.486 -1.785 -1.290 -0.0013 -0.0020 0.0006
H25 -1.219 0.670 -3.277 -0.0177 -0.0111 0.0251
H26 -2.700 1.646 -7.537 -0.0224 -0.0058 -0.0013
H27 0.145 3.603 -10.689 -0.0053 0.0004 -0.0082
H28 4.580 4.512 -9.450 0.0131 0.0098 -0.0143
H29 6.024 3.510 -5.118 0.0024 0.0002 -0.0062

COc1ccc([C@H]2C(=O)NC(=O)[C@@H]2[N+](=O)[O-])cc1

Energy above the relaxed shape: 0.2807 hartree

atom x y z Fx Fy Fz
C1 0.626 -7.379 5.499 -0.0153 0.0298 0.0013
O2 -0.689 -4.997 5.955 0.0232 0.0399 -0.0786
C3 -0.541 -3.178 3.593 -0.0069 -0.0920 0.0745
C4 0.351 -4.196 1.211 -0.0238 0.0642 0.0506
C5 0.180 -2.375 -0.666 0.0643 -0.0526 -0.0812
C6 -0.718 0.135 -0.557 0.0462 -0.0806 -0.0636
C7 -0.643 1.811 -2.856 0.0026 0.0419 0.1179
C8 -3.076 3.447 -2.924 0.3428 0.0552 -0.0509
O9 -5.005 2.911 -2.855 -0.3452 -0.0966 0.0292
N10 -2.106 5.700 -3.717 -0.0667 0.0389 -0.0005
C11 0.384 5.981 -3.635 -0.0208 0.1769 -0.0627
O12 1.346 8.023 -4.215 0.0048 -0.0236 0.0027
C13 1.505 3.960 -2.645 0.0658 -0.1581 0.0610
N14 3.850 3.053 -4.007 0.0284 0.0055 -0.0202
O15 6.145 3.149 -2.798 -0.1065 -0.0109 -0.0669
O16 3.142 2.408 -6.293 0.0590 0.0143 0.0716
C17 -1.551 0.336 1.697 -0.1002 0.1831 0.1557
C18 -1.606 -0.879 4.111 0.1273 -0.0847 -0.2453
H19 2.632 -7.116 4.893 -0.0146 -0.0014 0.0088
H20 -0.432 -8.438 4.023 0.0081 -0.0020 0.0164
H21 0.423 -7.960 7.450 0.0094 -0.0273 -0.0049
H22 1.265 -6.000 1.265 0.0006 -0.0017 -0.0152
H23 1.227 -3.021 -2.483 -0.0232 0.0122 0.0236
H24 -0.417 0.603 -4.281 0.0075 -0.0352 -0.0692
H25 -3.428 7.113 -4.006 0.0250 -0.0051 -0.0014
H26 2.095 4.227 -0.678 -0.0049 0.0013 -0.0026
H27 -2.410 2.494 2.168 0.0146 -0.0462 -0.0174
H28 -2.495 -0.525 5.525 -0.1013 0.0549 0.1673

CC(=O)/C=C/C=C/C=C\P(C)C

Energy above the relaxed shape: 0.1767 hartree

atom x y z Fx Fy Fz
C1 -6.354 -6.408 2.998 0.0366 0.0204 0.0787
C2 -3.929 -7.022 4.845 -0.0353 -0.0058 -0.0422
O3 -3.760 -8.795 6.264 -0.0202 -0.0178 0.0178
C4 -1.688 -5.676 4.369 0.0663 0.0750 0.0043
C5 -1.376 -3.540 2.814 -0.0658 -0.0650 -0.0210
C6 0.762 -2.249 2.359 0.1065 0.0898 -0.0271
C7 1.343 -0.209 0.490 -0.1813 -0.1262 0.0515
C8 3.229 1.286 0.230 0.1352 0.0879 -0.0108
C9 3.674 3.388 -1.359 -0.1501 -0.1024 0.0079
P10 1.208 4.086 -3.648 0.0155 0.0310 -0.0056
C11 1.307 7.522 -3.010 -0.0137 0.0533 0.0431
C12 3.160 4.424 -6.664 0.1057 -0.1682 0.1699
H13 -6.890 -4.412 3.408 0.0038 -0.0143 -0.0116
H14 -7.810 -7.616 3.684 -0.0112 -0.0122 -0.0079
H15 -5.557 -6.700 1.212 -0.0032 -0.0047 -0.0306
H16 -0.022 -5.971 5.629 -0.0185 -0.0085 -0.0081
H17 -2.865 -3.369 1.372 0.0005 0.0107 0.0087
H18 2.386 -2.331 3.591 0.0015 -0.0174 0.0119
H19 -0.503 0.067 -0.354 0.0049 0.0127 -0.0220
H20 4.852 0.819 1.423 0.0006 0.0015 0.0008
H21 5.338 4.038 -1.381 0.1263 0.0590 -0.0016
H22 -0.100 8.656 -4.285 0.0398 -0.0174 0.0117
H23 3.402 8.292 -2.651 -0.0446 -0.0121 -0.0263
H24 0.471 8.161 -1.053 0.0101 -0.0246 -0.0296
H25 3.353 2.239 -7.138 0.0087 0.0483 0.0018
H26 2.120 5.132 -7.790 -0.1303 0.1021 -0.1554
H27 4.869 5.341 -6.119 0.0125 0.0049 -0.0082